# Conformers, computed (isolated molecules, atoms numbered as in the SMILES, hydrogens last, ±0.1 kcal/mol)

## CC(C)(Cl)CC(N)=O

| conformer | shape | relative energy (kcal/mol) |
| --- | --- | --- |
| 1 | C1-C2-C5-C6 169°; C2-C5-C6-N7 80°; C5-C6-N7-H17 -171° | 0.00 |
| 2 | C1-C2-C5-C6 64°; C2-C5-C6-N7 180°; C5-C6-N7-H17 179° | 0.79 |
| 3 | C1-C2-C5-C6 -72°; C2-C5-C6-N7 -120°; C5-C6-N7-H17 -4° | 0.94 |
| 4 | C1-C2-C5-C6 -174°; C2-C5-C6-N7 -83°; C5-C6-N7-H17 1° | 4.05 |

## CC(=O)NCC(O)(O)C(F)(F)F

| conformer | shape | relative energy (kcal/mol) |
| --- | --- | --- |
| 1 | C1-C2-N4-C5 178°; C2-N4-C5-C6 73°; N4-C5-C6-O7 49°; C5-C6-O7-H19 -166°; C5-C6-O8-H20 24°; hydrogen bond O8-H···O3 1.77 Å | 0.00 |
| 2 | C1-C2-N4-C5 177°; C2-N4-C5-C6 75°; N4-C5-C6-O7 52°; C5-C6-O7-H19 -164°; C5-C6-O8-H20 19°; hydrogen bond O8-H···O3 1.78 Å | 0.32 |
| 3 | C1-C2-N4-C5 -178°; C2-N4-C5-C6 -79°; N4-C5-C6-O7 53°; C5-C6-O7-H19 15°; C5-C6-O8-H20 -166°; hydrogen bond O7-H···O3 1.84 Å | 0.47 |
| 4 | C1-C2-N4-C5 -173°; C2-N4-C5-C6 -129°; N4-C5-C6-O7 57°; C5-C6-O7-H19 -39°; C5-C6-O8-H20 171° | 3.68 |

## O=CCC(O)(O)c1ccncc1

| conformer | shape | relative energy (kcal/mol) |
| --- | --- | --- |
| 1 | O1-C2-C3-C4 -24°; C2-C3-C4-O5 -66°; C3-C4-O5-H16 173°; C3-C4-O6-H17 -50°; C3-C4-C7-C8 -98°; hydrogen bond O6-H···O1 1.93 Å | 0.00 |
| 2 | O1-C2-C3-C4 -123°; C2-C3-C4-O5 55°; C3-C4-O5-H16 53°; C3-C4-O6-H17 178°; C3-C4-C7-C8 106° | 2.98 |
| 3 | O1-C2-C3-C4 0°; C2-C3-C4-O5 -62°; C3-C4-O5-H16 61°; C3-C4-O6-H17 -61°; C3-C4-C7-C8 180°; hydrogen bond O5-H···O1 2.18 Å; hydrogen bond O6-H···O1 2.18 Å | 3.89 |